Vibrations (calculated, gas phase, harmonic)

**CC1(C)CCC[C@H]2[C@H](C1)[C@@H](CO)CCSN2C(C)(C)C, C17H33NOS**

Harmonic vibrations (cm^-1): 37, 53, 74, 84, 87, 113, 138, 186, 193, 218, 230, 237, 238, 248, 258, 272, 275, 287, 292, 295, 304, 319, 332, 344, 355, 358, 387, 396, 420, 433, 436, 452, 462, 483, 502, 523, 552, 561, 615, 653, 723, 740, 803, 809, 824, 835, 859, 909, 923, 927, 932, 940, 944, 956, 957, 973, 985, 993, 1000, 1019, 1033, 1044, 1050, 1054, 1068, 1083, 1088, 1115, 1126, 1128, 1142, 1151, 1178, 1205, 1216, 1222, 1236, 1244, 1252, 1253, 1264, 1283, 1288, 1303, 1308, 1321, 1328, 1349, 1361, 1374, 1375, 1383, 1387, 1394, 1394, 1397, 1398, 1402, 1408, 1412, 1421, 1425, 1429, 1476, 1481, 1486, 1488, 1490, 1492, 1492, 1494, 1496, 1503, 1508, 1509, 1511, 1512, 1513, 1525, 1527, 3002, 3012, 3013, 3013, 3016, 3018, 3022, 3023, 3026, 3031, 3034, 3036, 3040, 3041, 3048, 3056, 3058, 3067, 3084, 3087, 3093, 3097, 3098, 3101, 3108, 3110, 3116, 3118, 3122, 3124, 3124, 3131, 3857
Zero-point energy: 1270.9 kJ/mol
Entropy at 298.15 K (vibrations below 60 cm^-1 counted as 60): 621.7 J/(mol K)
Rotational constants (GHz): 0.411, 0.262, 0.189

**CC(=O)O[C@H](CCc1ccccc1)C(=O)O, C12H14O4**

Harmonic vibrations (cm^-1): 19, 27, 40, 67, 72, 77, 96, 107, 115, 206, 254, 278, 318, 345, 366, 410, 442, 503, 516, 570, 596, 613, 629, 651, 689, 712, 751, 762, 773, 833, 859, 875, 924, 928, 974, 987, 1005, 1019, 1024, 1037, 1050, 1072, 1086, 1113, 1126, 1164, 1173, 1198, 1216, 1237, 1270, 1286, 1315, 1325, 1339, 1354, 1365, 1397, 1412, 1433, 1481, 1482, 1488, 1489, 1502, 1534, 1633, 1655, 1809, 1837, 3044, 3057, 3067, 3092, 3095, 3113, 3144, 3168, 3168, 3183, 3186, 3195, 3208, 3771
Zero-point energy: 638.8 kJ/mol
Entropy at 298.15 K (vibrations below 60 cm^-1 counted as 60): 537.2 J/(mol K)
Rotational constants (GHz): 1.090, 0.246, 0.213

**CS[C@H]1COCO[C@H]1C(C)C, C8H16O2S**

Harmonic vibrations (cm^-1): 58, 84, 110, 149, 168, 188, 215, 227, 233, 260, 308, 340, 384, 427, 442, 467, 549, 625, 636, 735, 809, 855, 902, 933, 933, 966, 985, 987, 1006, 1016, 1030, 1090, 1103, 1136, 1168, 1193, 1210, 1230, 1267, 1275, 1296, 1314, 1344, 1348, 1359, 1369, 1398, 1404, 1412, 1422, 1440, 1469, 1494, 1495, 1500, 1501, 1512, 1520, 1524, 2922, 2951, 2972, 3027, 3030, 3054, 3058, 3060, 3100, 3106, 3122, 3128, 3139, 3148, 3152, 3167
Zero-point energy: 621.8 kJ/mol
Entropy at 298.15 K (vibrations below 60 cm^-1 counted as 60): 451.8 J/(mol K)
Rotational constants (GHz): 1.199, 0.861, 0.662